**Enthalpies of homolysis, computed (gas phase, 298.15 K, some bonds left out, machine-learned potential, ±0.6 kcal/mol)**

COC(SC)(C(C)=O)C(=O)c1cnc(C=NO)nn1:

{"bond": "C-C", "radicals_formed": "COC(SC)(C(C)=O)C(=O)c1cn[c]nn1 + [CH]=NO", "enthalpy_of_homolysis_kcal_per_mol": 108.0}
{"bond": "C-H", "radicals_formed": "COC(SC)(C(C)=O)C(=O)c1[c]nc(C=NO)nn1 + [H]", "enthalpy_of_homolysis_kcal_per_mol": 107.1}
{"bond": "C-H", "radicals_formed": "COC(SC)(C(C)=O)C(=O)c1cnc([C]=NO)nn1 + [H]", "enthalpy_of_homolysis_kcal_per_mol": 105.9}
{"bond": "C-H", "radicals_formed": "[CH2]OC(SC)(C(C)=O)C(=O)c1cnc(C=NO)nn1 + [H]", "enthalpy_of_homolysis_kcal_per_mol": 97.2}
{"bond": "C-H", "radicals_formed": "[CH2]C(=O)C(OC)(SC)C(=O)c1cnc(C=NO)nn1 + [H]", "enthalpy_of_homolysis_kcal_per_mol": 96.5}
{"bond": "C-H", "radicals_formed": "[CH2]SC(OC)(C(C)=O)C(=O)c1cnc(C=NO)nn1 + [H]", "enthalpy_of_homolysis_kcal_per_mol": 95.2}
{"bond": "C-C", "radicals_formed": "COC([C]=O)(SC)C(C)=O + ON=Cc1nc[c]nn1", "enthalpy_of_homolysis_kcal_per_mol": 93.0}
{"bond": "C-C", "radicals_formed": "COC([C]=O)(SC)C(=O)c1cnc(C=NO)nn1 + [CH3]", "enthalpy_of_homolysis_kcal_per_mol": 86.2}
{"bond": "O-H", "radicals_formed": "COC(SC)(C(C)=O)C(=O)c1cnc(C=N[O])nn1 + [H]", "enthalpy_of_homolysis_kcal_per_mol": 81.1}
{"bond": "C-O", "radicals_formed": "[CH3] + CSC([O])(C(C)=O)C(=O)c1cnc(C=NO)nn1", "enthalpy_of_homolysis_kcal_per_mol": 76.4}
{"bond": "C-S", "radicals_formed": "COC([S])(C(C)=O)C(=O)c1cnc(C=NO)nn1 + [CH3]", "enthalpy_of_homolysis_kcal_per_mol": 75.3}
{"bond": "C-O", "radicals_formed": "C[O] + CS[C](C(C)=O)C(=O)c1cnc(C=NO)nn1", "enthalpy_of_homolysis_kcal_per_mol": 67.0}
{"bond": "C-C", "radicals_formed": "CO[C](SC)C(C)=O + O=[C]c1cnc(C=NO)nn1", "enthalpy_of_homolysis_kcal_per_mol": 66.5}
{"bond": "N-O", "radicals_formed": "COC(SC)(C(C)=O)C(=O)c1cnc(C=[N])nn1 + [OH]", "enthalpy_of_homolysis_kcal_per_mol": 63.0}
{"bond": "C-C", "radicals_formed": "CO[C](SC)C(=O)c1cnc(C=NO)nn1 + C[C]=O", "enthalpy_of_homolysis_kcal_per_mol": 61.9}
{"bond": "C-S", "radicals_formed": "CO[C](C(C)=O)C(=O)c1cnc(C=NO)nn1 + C[S]", "enthalpy_of_homolysis_kcal_per_mol": 53.6}

COc1ccc(C(CC=O)CC2CCC2)cc1:

{"bond": "C-H", "radicals_formed": "COc1[c]cc(C(CC=O)CC2CCC2)cc1 + [H]", "enthalpy_of_homolysis_kcal_per_mol": 112.4}
{"bond": "C-H", "radicals_formed": "COc1c[c]c(C(CC=O)CC2CCC2)cc1 + [H]", "enthalpy_of_homolysis_kcal_per_mol": 111.8}
{"bond": "C-C", "radicals_formed": "COc1cc[c]cc1 + O=CC[CH]CC1CCC1", "enthalpy_of_homolysis_kcal_per_mol": 103.2}
{"bond": "C-O", "radicals_formed": "C[O] + O=CCC(CC1CCC1)c1cc[c]cc1", "enthalpy_of_homolysis_kcal_per_mol": 101.8}
{"bond": "C-H", "radicals_formed": "COc1ccc(C(CC=O)CC2[CH]CC2)cc1 + [H]", "enthalpy_of_homolysis_kcal_per_mol": 100.4}
{"bond": "C-H", "radicals_formed": "COc1ccc(C(CC=O)CC2C[CH]C2)cc1 + [H]", "enthalpy_of_homolysis_kcal_per_mol": 100.0}
{"bond": "C-H", "radicals_formed": "COc1ccc(C([CH]C2CCC2)CC=O)cc1 + [H]", "enthalpy_of_homolysis_kcal_per_mol": 99.2}
{"bond": "C-H", "radicals_formed": "COc1ccc(C(CC=O)C[C]2CCC2)cc1 + [H]", "enthalpy_of_homolysis_kcal_per_mol": 98.6}
{"bond": "C-H", "radicals_formed": "[CH2]Oc1ccc(C(CC=O)CC2CCC2)cc1 + [H]", "enthalpy_of_homolysis_kcal_per_mol": 97.5}
{"bond": "C-C", "radicals_formed": "[CH2]C(CC=O)c1ccc(OC)cc1 + [CH]1CCC1", "enthalpy_of_homolysis_kcal_per_mol": 91.3}
{"bond": "C-H", "radicals_formed": "COc1ccc(C([CH]C=O)CC2CCC2)cc1 + [H]", "enthalpy_of_homolysis_kcal_per_mol": 90.6}
{"bond": "C-H", "radicals_formed": "COc1ccc(C(C[C]=O)CC2CCC2)cc1 + [H]", "enthalpy_of_homolysis_kcal_per_mol": 89.0}
{"bond": "C-H", "radicals_formed": "COc1ccc([C](CC=O)CC2CCC2)cc1 + [H]", "enthalpy_of_homolysis_kcal_per_mol": 87.6}
{"bond": "C-C", "radicals_formed": "[CH2]C(CC1CCC1)c1ccc(OC)cc1 + [CH]=O", "enthalpy_of_homolysis_kcal_per_mol": 83.9}
{"bond": "C-C", "radicals_formed": "COc1ccc([CH]CC=O)cc1 + [CH2]C1CCC1", "enthalpy_of_homolysis_kcal_per_mol": 76.7}
{"bond": "C-C", "radicals_formed": "COc1ccc([CH]CC2CCC2)cc1 + [CH2]C=O", "enthalpy_of_homolysis_kcal_per_mol": 71.3}
{"bond": "C-O", "radicals_formed": "[CH3] + [O]c1ccc(C(CC=O)CC2CCC2)cc1", "enthalpy_of_homolysis_kcal_per_mol": 64.0}

CN(C)N1CCC(F)CC1=O:

{"bond": "C-F", "radicals_formed": "CN(C)N1CC[CH]CC1=O + [F]", "enthalpy_of_homolysis_kcal_per_mol": 114.7}
{"bond": "C-H", "radicals_formed": "CN(C)N1C[CH]C(F)CC1=O + [H]", "enthalpy_of_homolysis_kcal_per_mol": 100.8}
{"bond": "C-H", "radicals_formed": "CN(C)N1CC[C](F)CC1=O + [H]", "enthalpy_of_homolysis_kcal_per_mol": 99.5}
{"bond": "C-H", "radicals_formed": "CN(C)N1CCC(F)[CH]C1=O + [H]", "enthalpy_of_homolysis_kcal_per_mol": 96.5}
{"bond": "C-H", "radicals_formed": "[CH2]N(C)N1CCC(F)CC1=O + [H]", "enthalpy_of_homolysis_kcal_per_mol": 95.4}
{"bond": "C-H", "radicals_formed": "CN(C)N1[CH]CC(F)CC1=O + [H]", "enthalpy_of_homolysis_kcal_per_mol": 92.0}
{"bond": "C-N", "radicals_formed": "[CH3] + C[N]N1CCC(F)CC1=O", "enthalpy_of_homolysis_kcal_per_mol": 70.1}
{"bond": "N-N", "radicals_formed": "C[N]C + O=C1CC(F)CC[N]1", "enthalpy_of_homolysis_kcal_per_mol": 68.9}

COC(O)(Cc1ccc(C)cc1)OC:

{"bond": "C-H", "radicals_formed": "COC(O)(Cc1c[c]c(C)cc1)OC + [H]", "enthalpy_of_homolysis_kcal_per_mol": 112.4}
{"bond": "C-H", "radicals_formed": "COC(O)(Cc1[c]cc(C)cc1)OC + [H]", "enthalpy_of_homolysis_kcal_per_mol": 111.5}
{"bond": "O-H", "radicals_formed": "COC([O])(Cc1ccc(C)cc1)OC + [H]", "enthalpy_of_homolysis_kcal_per_mol": 110.1}
{"bond": "C-C", "radicals_formed": "[CH2]C(O)(OC)OC + Cc1cc[c]cc1", "enthalpy_of_homolysis_kcal_per_mol": 104.9}
{"bond": "C-C", "radicals_formed": "COC(O)(Cc1cc[c]cc1)OC + [CH3]", "enthalpy_of_homolysis_kcal_per_mol": 103.1}
{"bond": "C-O", "radicals_formed": "CO[C](Cc1ccc(C)cc1)OC + [OH]", "enthalpy_of_homolysis_kcal_per_mol": 103.1}
{"bond": "C-H", "radicals_formed": "[CH2]OC(O)(Cc1ccc(C)cc1)OC + [H]", "enthalpy_of_homolysis_kcal_per_mol": 95.7}
{"bond": "C-O", "radicals_formed": "C[O] + CO[C](O)Cc1ccc(C)cc1", "enthalpy_of_homolysis_kcal_per_mol": 93.1}
{"bond": "C-H", "radicals_formed": "COC(O)([CH]c1ccc(C)cc1)OC + [H]", "enthalpy_of_homolysis_kcal_per_mol": 89.8}
{"bond": "C-H", "radicals_formed": "[CH2]c1ccc(CC(O)(OC)OC)cc1 + [H]", "enthalpy_of_homolysis_kcal_per_mol": 89.2}
{"bond": "C-O", "radicals_formed": "[CH3] + COC([O])(O)Cc1ccc(C)cc1", "enthalpy_of_homolysis_kcal_per_mol": 86.8}
{"bond": "C-C", "radicals_formed": "CO[C](O)OC + [CH2]c1ccc(C)cc1", "enthalpy_of_homolysis_kcal_per_mol": 77.2}

Nc1ccc(N2CCN=N2)cc1:

{"bond": "C-H", "radicals_formed": "Nc1c[c]c(N2CCN=N2)cc1 + [H]", "enthalpy_of_homolysis_kcal_per_mol": 114.2}
{"bond": "C-H", "radicals_formed": "Nc1[c]cc(N2CCN=N2)cc1 + [H]", "enthalpy_of_homolysis_kcal_per_mol": 113.1}
{"bond": "C-N", "radicals_formed": "[NH2] + [c]1ccc(N2CCN=N2)cc1", "enthalpy_of_homolysis_kcal_per_mol": 103.7}
{"bond": "C-N", "radicals_formed": "Nc1cc[c]cc1 + C1CN=N[N]1", "enthalpy_of_homolysis_kcal_per_mol": 93.5}
{"bond": "C-H", "radicals_formed": "Nc1ccc(N2[CH]CN=N2)cc1 + [H]", "enthalpy_of_homolysis_kcal_per_mol": 89.0}
{"bond": "N-H", "radicals_formed": "[NH]c1ccc(N2CCN=N2)cc1 + [H]", "enthalpy_of_homolysis_kcal_per_mol": 87.6}
{"bond": "C-H", "radicals_formed": "Nc1ccc(N2C[CH]N=N2)cc1 + [H]", "enthalpy_of_homolysis_kcal_per_mol": 79.7}

CC(=O)Oc1cncnc1:

{"bond": "C-H", "radicals_formed": "CC(=O)Oc1cn[c]nc1 + [H]", "enthalpy_of_homolysis_kcal_per_mol": 109.8}
{"bond": "C-H", "radicals_formed": "CC(=O)Oc1[c]ncnc1 + [H]", "enthalpy_of_homolysis_kcal_per_mol": 107.2}
{"bond": "C-O", "radicals_formed": "CC([O])=O + [c]1cncnc1", "enthalpy_of_homolysis_kcal_per_mol": 99.5}
{"bond": "C-H", "radicals_formed": "[CH2]C(=O)Oc1cncnc1 + [H]", "enthalpy_of_homolysis_kcal_per_mol": 98.5}
{"bond": "C-O", "radicals_formed": "C[C]=O + [O]c1cncnc1", "enthalpy_of_homolysis_kcal_per_mol": 78.0}